## Dissociation curves, calculated (gas phase, molecules kept rigid in the shapes that they have in contact, zero with the same shapes far apart, from a machine-learned potential, ±0.4 kJ/mol)

### CCCOC and Nc1ccccc1, O···H

distance (Å)	energy (kJ/mol)
1.60	-11.2
1.80	-24.2
2.00	-27.1
2.20	-25.6
2.40	-22.5
2.70	-17.5
3.00	-13.2
3.50	-8.2
4.00	-5.1
5.00	-2.3
6.00	-1.2
8.00	-0.4

### Oc1ccccn1 and C1=CCC=C1, H···C

distance (Å)	energy (kJ/mol)
1.94	-8.2
2.14	-17.6
2.34	-19.7
2.54	-18.5
2.74	-16.0
3.04	-11.8
3.34	-8.4
3.84	-4.6
4.34	-2.5
5.34	-0.8
6.34	-0.2
8.34	0.0

### N#CCC(=O)Cl and Br, N···Br

distance (Å)	energy (kJ/mol)
3.14	-7.9
3.34	-15.4
3.54	-17.2
3.74	-16.3
3.94	-14.3
4.24	-11.2
4.54	-8.5
5.04	-5.4
5.54	-3.6
6.54	-1.8
7.54	-1.0
9.54	-0.4

### C#CCC#N and CC(=O)O, N···H

distance (Å)	energy (kJ/mol)
1.60	-14.8
1.80	-33.9
2.00	-38.0
2.20	-35.8
2.40	-31.4
2.70	-24.3
3.00	-18.4
3.50	-11.7
4.00	-7.7
5.00	-3.7
6.00	-2.0
8.00	-0.8